**Deprotonation enthalpies, computed (isolated molecules, 298.15 K, from a machine-learned potential, ±0.6 kcal/mol)**

CNc1nc(C)c(F)[nH]1

ion formed: atom; deprotonation enthalpy (kcal/mol)
CNc1nc(C)c(F)[n-]1: N; 340.9
C[N-]c1nc(C)c(F)[nH]1: N; 359.2

CC(=O)NCC(=O)NCS

CC(=O)NCC(=O)NC[S-]: S; 339.4
CC(=O)[N-]CC(=O)NCS: N; 344.0
CC(=O)NCC(=O)[N-]CS: N; 344.8
CC(=O)N[CH-]C(=O)NCS: C; 358.2
[CH2-]C(=O)NCC(=O)NCS: C; 361.8

C#Cc1ccc(N)nc1

C#Cc1ccc([NH-])nc1: N; 353.6
[C-]#Cc1ccc(N)nc1: C; 371.2

C#CC1CCC(N(C)C)C(C(C)C)C1

[C-]#CC1CCC(N(C)C)C(C(C)C)C1: C; 379.0

CC(=O)C1CCC(Cc2ccccc2)CC1

[CH2-]C(=O)C1CCC(Cc2ccccc2)CC1: C; 364.6
CC(=O)[C-]1CCC(Cc2ccccc2)CC1: C; 366.2

COc1cccc(C(=O)OCCO)c1

COc1cccc(C(=O)OCC[O-])c1: O; 369.7

CC(=O)Nc1cc2cccc(C(C)=O)c2[nH]1

CC(=O)[N-]c1cc2cccc(C(C)=O)c2[nH]1: N; 334.8
CC(=O)Nc1cc2cccc(C(C)=O)c2[n-]1: N; 336.9
[CH2-]C(=O)Nc1cc2cccc(C(C)=O)c2[nH]1: C; 354.9